Bond strengths, calculated (isolated molecules, 298.15 K, ±0.6 kcal/mol):

**CS(=O)(=O)C1COC(=O)C1CC(=O)O**

bond	radicals formed	bond dissociation enthalpy (kcal/mol)
O-H	CS(=O)(=O)C1COC(=O)C1CC([O])=O + hydrogen atom, [H]	111.9
C-O	CS(=O)(=O)C1COC(=O)C1C[C]=O + hydroxyl radical, [OH]	110.8
C-H	[CH2]S(=O)(=O)C1COC(=O)C1CC(=O)O + hydrogen atom, [H]	104.7
C-H	CS(=O)(=O)C1[CH]OC(=O)C1CC(=O)O + hydrogen atom, [H]	98.1
C-H	CS(=O)(=O)[C]1COC(=O)C1CC(=O)O + hydrogen atom, [H]	97.9
C-H	CS(=O)(=O)C1COC(=O)C1[CH]C(=O)O + hydrogen atom, [H]	97.8
C-C	[CH2]C1C(=O)OCC1S(C)(=O)=O + O=[C]O	95.1
C-H	CS(=O)(=O)C1COC(=O)[C]1CC(=O)O + hydrogen atom, [H]	91.4
C-C	CS(=O)(=O)C1[CH]C(=O)OC1 + [CH2]C(=O)O	82.5
C-S	methyl radical, [CH3] + O=C(O)CC1C(=O)OCC1[S](=O)=O	73.4
C-S	C[S](=O)=O + O=C(O)CC1[CH]COC1=O	70.4

**CC(=O)Nc1cccc(NCF)c1**

bond	radicals formed	bond dissociation enthalpy (kcal/mol)
C-H	CC(=O)Nc1[c]ccc(NCF)c1 + hydrogen atom, [H]	114.0
C-H	CC(=O)Nc1cc[c]c(NCF)c1 + hydrogen atom, [H]	113.6
C-H	CC(=O)Nc1[c]c(NCF)ccc1 + hydrogen atom, [H]	113.0
C-H	CC(=O)Nc1c[c]cc(NCF)c1 + hydrogen atom, [H]	112.8
C-N	CC([NH])=O + FCNc1c[c]ccc1	110.3
C-F	[CH2]Nc1cccc(NC(C)=O)c1 + fluorine atom, [F]	109.2
C-N	CC(=O)Nc1c[c]ccc1 + [NH]CF	102.7
C-H	CC(=O)Nc1cccc(N[CH]F)c1 + hydrogen atom, [H]	98.6
C-H	[CH2]C(=O)Nc1cccc(NCF)c1 + hydrogen atom, [H]	97.9
N-H	CC(=O)[N]c1cccc(NCF)c1 + hydrogen atom, [H]	96.4
N-H	CC(=O)Nc1cccc([N]CF)c1 + hydrogen atom, [H]	92.2
C-C	methyl radical, [CH3] + O=[C]Nc1cccc(NCF)c1	87.9
C-N	acetyl radical, C[C]=O + [NH]c1cccc(NCF)c1	83.7
C-N	CC(=O)Nc1cccc([NH])c1 + [CH2]F	81.3

**CSCC(=O)Cc1ccccc1**

bond	radicals formed	bond dissociation enthalpy (kcal/mol)
C-H	CSCC(=O)Cc1cc[c]cc1 + hydrogen atom, [H]	113.0
C-H	CSCC(=O)Cc1[c]cccc1 + hydrogen atom, [H]	112.7
C-H	CSCC(=O)Cc1c[c]ccc1 + hydrogen atom, [H]	112.7
C-C	[CH2]C(=O)CSC + phenyl radical, [c]1ccccc1	97.0
C-H	[CH2]SCC(=O)Cc1ccccc1 + hydrogen atom, [H]	94.2
C-H	CS[CH]C(=O)Cc1ccccc1 + hydrogen atom, [H]	84.7
C-H	CSCC(=O)[CH]c1ccccc1 + hydrogen atom, [H]	83.7
C-C	[CH2]SC + O=[C]Cc1ccccc1	77.4
C-S	methyl radical, [CH3] + O=C(C[S])Cc1ccccc1	74.9
C-C	CSC[C]=O + benzyl radical, [CH2]c1ccccc1	72.7
C-S	C[S] + [CH2]C(=O)Cc1ccccc1	68.1